# Calculated vibrations (gas phase, harmonic)

## O=C(O[C@@]12CCCC[C@@H]1CSC2)c1ccco1, C13H16O3S

Frequencies (harmonic, cm-1): 32, 48, 73, 97, 100, 160, 167, 187, 197, 239, 291, 317, 330, 360, 409, 443, 470, 487, 522, 595, 606, 614, 628, 718, 755, 767, 774, 781, 810, 832, 856, 861, 877, 896, 900, 902, 909, 944, 954, 980, 988, 1030, 1038, 1062, 1071, 1103, 1106, 1125, 1157, 1160, 1169, 1182, 1203, 1208, 1247, 1265, 1266, 1285, 1309, 1325, 1343, 1359, 1367, 1374, 1390, 1397, 1407, 1427, 1488, 1490, 1495, 1497, 1503, 1515, 1522, 1626, 1768, 3029, 3033, 3034, 3044, 3047, 3070, 3072, 3076, 3082, 3088, 3113, 3125, 3153, 3266, 3278, 3292
Zero-point energy: 718 kJ/mol
Entropy at 298.15 K (vibrations below 60 cm^-1 counted as 60): 509.2 J/(mol K)
Rotational constants (GHz): 0.820, 0.268, 0.239

## O=C(O[C@@]12CCCC[C@@H]1NCSC2)[C@H]1CC[C@@H]2NCCC[C@H]2C1, C18H30N2O2S

Frequencies (harmonic, cm-1): 14, 33, 48, 83, 91, 106, 134, 137, 155, 172, 187, 226, 239, 258, 274, 300, 307, 325, 346, 354, 366, 368, 384, 398, 422, 440, 457, 459, 485, 510, 528, 533, 574, 579, 594, 665, 718, 746, 762, 779, 783, 794, 811, 814, 850, 863, 864, 880, 890, 894, 909, 922, 934, 944, 961, 982, 996, 1006, 1013, 1026, 1037, 1049, 1066, 1067, 1078, 1091, 1108, 1119, 1122, 1136, 1141, 1160, 1162, 1168, 1177, 1183, 1198, 1199, 1204, 1213, 1234, 1248, 1269, 1283, 1284, 1294, 1295, 1300, 1302, 1317, 1322, 1328, 1339, 1344, 1349, 1353, 1370, 1374, 1375, 1376, 1381, 1388, 1393, 1396, 1399, 1409, 1416, 1425, 1474, 1479, 1483, 1488, 1492, 1493, 1494, 1494, 1497, 1502, 1504, 1510, 1511, 1522, 1781, 2888, 2933, 3000, 3002, 3012, 3022, 3023, 3026, 3028, 3029, 3034, 3038, 3043, 3047, 3061, 3065, 3068, 3082, 3082, 3082, 3084, 3086, 3088, 3089, 3094, 3120, 3142, 3142, 3516, 3517
Zero-point energy: 1245 kJ/mol
Entropy at 298.15 K (vibrations below 60 cm^-1 counted as 60): 613.0 J/(mol K)
Rotational constants (GHz): 0.538, 0.121, 0.109

## O=C(O[C@@]12CCCC[C@@H]1NCSC2)[C@H]1CC[C@H]2NCCC[C@H]2C1, C18H30N2O2S

Frequencies (harmonic, cm-1): 11, 25, 46, 70, 101, 103, 134, 144, 163, 178, 196, 206, 230, 232, 252, 289, 317, 338, 347, 355, 364, 372, 381, 391, 415, 441, 473, 493, 501, 508, 548, 561, 592, 608, 648, 657, 701, 754, 763, 776, 778, 782, 824, 827, 835, 846, 869, 881, 884, 896, 906, 919, 945, 948, 958, 975, 982, 996, 999, 1026, 1029, 1038, 1042, 1077, 1091, 1092, 1096, 1106, 1121, 1130, 1139, 1159, 1161, 1168, 1170, 1176, 1187, 1195, 1213, 1219, 1255, 1264, 1270, 1278, 1283, 1288, 1294, 1299, 1306, 1317, 1322, 1327, 1333, 1336, 1351, 1366, 1369, 1371, 1374, 1380, 1381, 1386, 1390, 1394, 1401, 1404, 1406, 1426, 1459, 1472, 1477, 1486, 1489, 1490, 1495, 1496, 1498, 1500, 1503, 1508, 1511, 1518, 1779, 2912, 2929, 2955, 2994, 3009, 3021, 3024, 3033, 3035, 3037, 3044, 3046, 3048, 3049, 3050, 3063, 3068, 3073, 3074, 3081, 3086, 3090, 3097, 3100, 3105, 3113, 3126, 3150, 3514, 3539
Zero-point energy: 1245 kJ/mol
Entropy at 298.15 K (vibrations below 60 cm^-1 counted as 60): 612.4 J/(mol K)
Rotational constants (GHz): 0.386, 0.157, 0.141

## O=C(O[C@@]12CCCCC[C@@H]1CCCC2)c1ccc(/C=N/O)s1, C17H23NO3S

Frequencies (harmonic, cm-1): 18, 35, 41, 73, 79, 98, 112, 133, 143, 164, 185, 191, 194, 235, 256, 286, 314, 316, 345, 354, 368, 391, 411, 414, 424, 432, 446, 467, 505, 515, 534, 582, 591, 618, 664, 705, 736, 759, 778, 786, 798, 805, 832, 833, 862, 866, 879, 920, 920, 928, 945, 951, 964, 983, 993, 999, 1021, 1047, 1054, 1083, 1096, 1097, 1124, 1130, 1138, 1159, 1174, 1191, 1211, 1230, 1247, 1253, 1256, 1270, 1277, 1283, 1293, 1304, 1320, 1330, 1356, 1360, 1368, 1371, 1376, 1382, 1389, 1392, 1398, 1404, 1412, 1422, 1435, 1484, 1488, 1490, 1494, 1499, 1505, 1507, 1512, 1514, 1517, 1577, 1668, 1762, 3000, 3021, 3022, 3028, 3029, 3030, 3035, 3036, 3041, 3051, 3060, 3070, 3076, 3077, 3078, 3085, 3092, 3112, 3118, 3131, 3213, 3236, 3839
Zero-point energy: 1001 kJ/mol
Entropy at 298.15 K (vibrations below 60 cm^-1 counted as 60): 614.6 J/(mol K)
Rotational constants (GHz): 0.456, 0.139, 0.127

## O=C(O[C@@]12CCCCN[C@@H]1CCCN2)c1ncon1, C12H18N4O3

Frequencies (harmonic, cm-1): 18, 32, 64, 85, 115, 129, 159, 198, 203, 235, 259, 277, 315, 326, 329, 367, 391, 419, 434, 495, 499, 524, 555, 595, 631, 651, 663, 716, 744, 773, 804, 818, 821, 844, 857, 877, 893, 910, 914, 928, 957, 977, 980, 993, 1000, 1011, 1021, 1073, 1102, 1123, 1126, 1133, 1149, 1178, 1191, 1195, 1205, 1223, 1242, 1247, 1285, 1300, 1312, 1318, 1323, 1358, 1371, 1374, 1379, 1394, 1399, 1402, 1407, 1418, 1420, 1480, 1485, 1490, 1495, 1499, 1503, 1505, 1507, 1518, 1536, 1578, 1779, 2972, 3013, 3029, 3034, 3045, 3046, 3053, 3062, 3075, 3078, 3085, 3094, 3096, 3105, 3110, 3281, 3526, 3556
Zero-point energy: 820 kJ/mol
Entropy at 298.15 K (vibrations below 60 cm^-1 counted as 60): 531.6 J/(mol K)
Rotational constants (GHz): 0.680, 0.243, 0.223